Bond dissociation enthalpies, computed (gas phase, 298.15 K, some bonds left out, machine-learned potential, ±1.9 kJ/mol):

NN1CCN(Cl)CC1:

bond: radicals formed, bond dissociation enthalpy (kJ/mol)
N-N: [NH2] (amino radical) + ClN1CC[N]CC1, 269.9
Cl-N: NN1CC[N]CC1 + [Cl] (chlorine atom), 247.8
N-H: [NH]N1CCN(Cl)CC1 + [H] (hydrogen atom), 344.3
C-H: NN1[CH]CN(Cl)CC1 + [H] (hydrogen atom), 393.3

CC(=O)C1=CC(=O)OC1=O:

C-C: [CH3] (methyl radical) + O=[C]C1=CC(=O)OC1=O, 324.3
C-C: C[C]=O (acetyl radical) + O=C1[C]=CC(=O)O1, 422.8
C-H: [CH2]C(=O)C1=CC(=O)OC1=O + [H] (hydrogen atom), 396.8
C-H: CC(=O)C1=[C]C(=O)OC1=O + [H] (hydrogen atom), 504.6

C=CC=COC(C)=O:

C-C: [CH]=C (vinyl radical) + [CH]=COC(C)=O, 495.6
C-O: [CH]=CC=C + CC([O])=O, 422.7
C-O: C=CC=C[O] + C[C]=O (acetyl radical), 279.5
C-C: C=CC=CO[C]=O + [CH3] (methyl radical), 400.4
C-H: [CH]=CC=COC(C)=O + [H] (hydrogen atom), 468.7
C-H: C=[C]C=COC(C)=O + [H] (hydrogen atom), 425.7
C-H: C=C[C]=COC(C)=O + [H] (hydrogen atom), 440.9
C-H: C=CC=[C]OC(C)=O + [H] (hydrogen atom), 475.5
C-H: [CH2]C(=O)OC=CC=C + [H] (hydrogen atom), 411.0

C#CC(CN)CO:

C-C: [C]#C + NC[CH]CO, 524.5
C-C: C#C[CH]CO + [CH2]N, 309.3
C-N: C#CC([CH2])CO + [NH2] (amino radical), 368.1
C-C: C#C[CH]CN + [CH2]O, 325.4
C-O: C#CC([CH2])CN + [OH] (hydroxyl radical), 404.5
C-H: [C]#CC(CN)CO + [H] (hydrogen atom), 555.9
C-H: C#C[C](CN)CO + [H] (hydrogen atom), 371.3
C-H: C#CC([CH]N)CO + [H] (hydrogen atom), 390.3
N-H: C#CC(C[NH])CO + [H] (hydrogen atom), 425.4
C-H: C#CC([CH]O)CN + [H] (hydrogen atom), 390.2
O-H: C#CC(CN)C[O] + [H] (hydrogen atom), 443.0

ClC1CCCCNC1:

C-Cl: [Cl] (chlorine atom) + [CH]1CCCCNC1, 351.3
C-H: Cl[C]1CCCCNC1 + [H] (hydrogen atom), 394.8
C-H: ClC1[CH]CCCNC1 + [H] (hydrogen atom), 407.6
C-H: ClC1C[CH]CCNC1 + [H] (hydrogen atom), 404.9
C-H: ClC1CC[CH]CNC1 + [H] (hydrogen atom), 405.1
C-H: ClC1CCC[CH]NC1 + [H] (hydrogen atom), 378.6
N-H: ClC1CCCC[N]C1 + [H] (hydrogen atom), 398.9
C-H: ClC1[CH]NCCCC1 + [H] (hydrogen atom), 362.6

O=S(=O)(O)CC1CO1:

O-S: O=[S](=O)CC1CO1 + [OH] (hydroxyl radical), 387.4
C-S: O=[S](=O)O + [CH2]C1CO1, 325.5
C-C: [CH2]S(=O)(=O)O + [CH]1CO1, 420.9
O-H: [O]S(=O)(=O)CC1CO1 + [H] (hydrogen atom), 464.8
C-H: O=S(=O)(O)[CH]C1CO1 + [H] (hydrogen atom), 414.5
C-H: O=S(=O)(O)C[C]1CO1 + [H] (hydrogen atom), 428.1
C-H: O=S(=O)(O)CC1[CH]O1 + [H] (hydrogen atom), 441.7